## Geometry, calculated (gas phase, Å, at the energy minimum)

32
C13H16ClOP
C -0.1452 1.6352 1.8356
H 3.0210 -0.5713 0.6639
H 2.5203 0.9777 1.5380
C 0.8243 -1.0238 -4.3057
P -0.5079 -0.3643 -3.2225
H -0.5250 1.9167 -2.3876
H 1.1254 1.4349 -2.8312
H 0.7695 -2.5857 1.8377
H -1.7904 -1.8120 -1.1244
C 0.7553 -1.9432 0.9577
Cl -3.3212 2.6227 4.0344
H 0.7218 -0.5988 -5.3043
C -0.7674 -1.6230 -0.8266
H -2.7579 -0.1572 4.0357
H 1.0992 -0.7560 -1.3163
H -1.2083 3.4415 2.3253
H 1.8164 -0.7816 -3.9204
C -2.0199 0.3380 3.4226
C 1.0304 -0.5134 1.3554
C -2.0702 1.7148 3.2559
C 0.0743 1.3776 -3.1200
C -1.0195 -0.3864 2.7884
C 2.2528 -0.0023 1.1707
H 1.5288 -2.2909 0.2690
O -0.5330 -2.1487 0.3970
H 0.7279 -2.1055 -4.3840
H -0.9935 -1.4591 2.9141
H -0.0522 1.8616 -4.0884
C -1.1411 2.3724 2.4608
C 0.0798 -0.9603 -1.6240
H 0.5619 2.1399 1.1920
C -0.0564 0.2504 2.0012
SMILES: C=C(CO/C=C/P(C)C)c1ccc(Cl)cc1

29
C11H15O2P
C -0.7297 0.7923 -0.2317
H -0.0720 5.4922 2.8938
O -0.7744 -0.1157 0.8645
C -1.2277 2.1288 0.2231
H 0.3011 0.8639 -0.5922
C 1.0205 3.5485 2.7592
C 0.6819 2.4416 1.9209
C 0.0892 4.5012 2.5125
H 0.1849 -1.2449 -1.4396
C 2.2542 -3.4246 -1.4186
H -1.3579 0.4187 -1.0426
H -0.1839 -3.4377 -2.9578
H -1.4082 -4.1395 -1.8809
H 2.6197 -4.4102 -1.7071
P 0.6022 -3.5994 -0.6296
H 2.9558 -2.9969 -0.7045
C -0.3460 -4.1161 -2.1184
C -0.3500 -1.3700 0.6055
C -2.3307 2.6654 -0.3141
H -0.4264 -1.9865 1.4913
H 1.8403 3.6211 3.4511
C 0.1123 -1.8643 -0.5519
H -2.8913 2.1262 -1.0636
H -0.0399 -5.1197 -2.4131
H 2.2160 -2.7892 -2.3050
C -0.4308 2.8107 1.2256
O -0.8037 4.0732 1.5826
H 1.1769 1.4892 1.8576
H -2.6824 3.6418 -0.0167
SMILES: C=C(CO/C=C/P(C)C)c1ccco1

29
C11H15O2P
C -0.2658 -1.8401 1.2262
H 1.8508 -4.0174 2.4953
P -0.5395 2.2221 0.9298
O -0.7798 0.0061 -1.1178
H 0.3797 4.4808 0.5784
H -0.3902 4.3009 2.1667
H -1.6845 3.6329 -0.7327
C 1.2000 -2.7574 -2.1126
O 1.3152 -3.3044 0.6322
H -2.4747 2.0577 -0.5161
H 1.2072 3.6121 1.8889
H -2.6899 3.3220 0.7016
H 1.4671 2.3751 -0.6097
C -1.9830 2.8814 -0.0019
H -0.0409 -2.2767 3.4231
C 0.3555 -2.1652 -1.2568
H 1.9567 -3.4461 -1.7684
C -0.7340 -1.2622 -1.7668
C 0.2407 3.8097 1.4268
H -0.6122 -1.1243 -2.8441
C 1.1994 -3.3329 1.9848
H -1.0057 -1.0623 1.1654
H 1.0286 0.4561 -2.0379
H -1.7122 -1.7009 -1.5779
C 0.3516 0.7525 -1.2441
C 0.2504 -2.4619 2.4049
C 0.5689 1.7953 -0.4398
H 1.1293 -2.5651 -3.1737
C 0.4111 -2.3877 0.1762
SMILES: C=C(CO/C=C\P(C)C)c1ccco1